Vibrations of CC/C=C/[C@H]1C[C@H]1[S@](C)=O, C8H14OS (computed, isolated molecules, harmonic)

Vibrational wavenumbers, cm⁻¹: 38, 70, 102, 120, 150, 196, 200, 226, 248, 299, 328, 354, 410, 439, 489, 561, 637, 698, 786, 832, 840, 854, 913, 919, 949, 971, 1006, 1020, 1039, 1062, 1084, 1096, 1114, 1122, 1140, 1196, 1226, 1275, 1306, 1318, 1329, 1333, 1354, 1412, 1423, 1455, 1472, 1484, 1491, 1506, 1512, 1718, 3029, 3035, 3043, 3076, 3110, 3117, 3119, 3138, 3147, 3148, 3160, 3162, 3170, 3239
Zero-point energy: 5.568 eV
Entropy at 298.15 K (vibrations below 60 cm^-1 counted as 60): 448.7 J/(mol K)
Rotational constants (GHz): 1.758, 0.637, 0.546